A relaxed molecule: calculated positions (Å); atoms in the order of the SMILES, hydrogens last

# C=C[C@@H](C#N)S/C=C\C=O

Bonds of each atom but hydrogen, with their lengths:
C1: C2 1.330, H11 1.079, H12 1.082
C2: C1 1.330, C3 1.503, H13 1.082
C3: C2 1.503, C4 1.461, S6 1.843, H14 1.089
C4: C3 1.461, N5 1.156
N5: C4 1.156
S6: C3 1.843, C7 1.730
C7: S6 1.730, C8 1.348, H15 1.082
C8: C7 1.348, C9 1.453, H16 1.081
C9: C8 1.453, O10 1.220, H17 1.101
O10: C9 1.220

Angles: C1–C2–C3 123°, C2–C3–C4 111°, C2–C3–S6 107°, C4–C3–S6 111°, C3–C4–N5 178°, C3–S6–C7 99°, S6–C7–C8 124°, C7–C8–C9 121°, C8–C9–O10 122°

C3 [C@@H]: H14, C4, S6 clockwise seen from C2
C7=C8 Z: S6 and C9 on the same side

| atom | x (Å) | y (Å) | z (Å) |
| --- | --- | --- | --- |
| C1 | 1.636 | 0.253 | -2.980 |
| C2 | 1.629 | 0.599 | -1.696 |
| C3 | 1.063 | -0.287 | -0.622 |
| C4 | 1.994 | -0.432 | 0.495 |
| N5 | 2.708 | -0.558 | 1.396 |
| S6 | -0.517 | 0.487 | -0.073 |
| C7 | -0.861 | -0.522 | 1.290 |
| C8 | -1.958 | -0.403 | 2.065 |
| C9 | -2.951 | 0.624 | 1.798 |
| O10 | -2.845 | 1.404 | 0.866 |
| H11 | 2.027 | 0.920 | -3.732 |
| H12 | 1.250 | -0.703 | -3.308 |
| H13 | 2.009 | 1.558 | -1.370 |
| H14 | 0.848 | -1.273 | -1.030 |
| H15 | -0.122 | -1.278 | 1.519 |
| H16 | -2.095 | -1.069 | 2.905 |
| H17 | -3.817 | 0.680 | 2.475 |